# Geometry of CC(C)C[Si@@](C)(CO)c1cccc(C[C@H]2CSC[C@@H]2C(=O)O)c1, C18H28O3SSi, calculated (isolated molecules, Å, at the energy minimum)

Rotational constants (GHz): 0.381, 0.125, 0.108

51
CC(C)C[Si@@](C)(CO)c1cccc(C[C@H]2CSC[C@@H]2C(=O)O)c1 C18H28O3SSi
C -2.4421 -3.5787 -2.0987
C -2.9905 -2.2531 -2.6148
C -4.4719 -2.1183 -2.2826
C -2.1799 -1.0513 -2.1075
Si -1.7497 -0.8802 -0.2878
C -3.1826 -1.0858 0.8981
C -0.3903 -2.1029 0.1916
O 0.5692 -2.1750 -0.8734
C -1.0260 0.8369 -0.0509
C -1.8103 1.9297 0.3370
C -1.2456 3.1881 0.5174
C 0.1204 3.3715 0.3341
C 0.9353 2.3026 -0.0395
C 2.4241 2.4761 -0.1849
C 3.2314 2.1391 1.0801
C 2.8589 2.9998 2.2827
S 3.5707 2.1852 3.7484
C 3.8968 0.6209 2.8749
C 3.0891 0.6972 1.5755
C 3.5719 -0.3584 0.6190
O 3.0478 -1.4326 0.4471
O 4.7031 -0.0080 -0.0187
C 0.3444 1.0555 -0.2440
H -1.3670 -3.6553 -2.2609
H -2.9306 -4.4186 -2.5938
H -2.6264 -3.6809 -1.0267
H -2.9020 -2.2629 -3.7054
H -5.0401 -2.9498 -2.7011
H -4.6336 -2.1162 -1.2040
H -4.8829 -1.1918 -2.6848
H -1.2020 -1.0397 -2.6017
H -2.6764 -0.1231 -2.4104
H -4.0238 -0.4435 0.6341
H -3.5442 -2.1147 0.9076
H -2.8714 -0.8291 1.9122
H 0.0865 -1.7492 1.1127
H -0.7925 -3.0982 0.4067
H 1.4399 -2.2565 -0.4745
H -2.8734 1.8029 0.5024
H -1.8669 4.0247 0.8065
H 0.5572 4.3521 0.4799
H 2.7882 1.8490 -1.0020
H 2.6467 3.5089 -0.4604
H 4.2878 2.3034 0.8553
H 1.7784 3.0626 2.3973
H 3.2663 4.0054 2.1979
H 3.5871 -0.2151 3.4969
H 4.9610 0.5350 2.6603
H 2.0426 0.4775 1.7884
H 4.9517 -0.7610 -0.5705
H 0.9653 0.2260 -0.5656